Bond dissociation enthalpies, calculated (gas phase, 298.15 K, ±0.5 kcal/mol)

CSc1cccnc1C(F)(F)F

| bond | radicals formed | bond dissociation enthalpy (kcal/mol) |
| --- | --- | --- |
| C-S | [CH3] (methyl radical) + FC(F)(F)c1ncccc1[S] | 68.9 |
| C-S | C[S] + FC(F)(F)c1[c]cccn1 | 83.6 |
| C-H | [CH2]Sc1cccnc1C(F)(F)F + [H] (hydrogen atom) | 93.6 |
| C-C | CSc1[c]nccc1 + F[C](F)F | 99.1 |
| C-H | CSc1cc[c]nc1C(F)(F)F + [H] (hydrogen atom) | 108.3 |
| C-H | CSc1[c]ccnc1C(F)(F)F + [H] (hydrogen atom) | 113.3 |
| C-H | CSc1c[c]cnc1C(F)(F)F + [H] (hydrogen atom) | 113.4 |
| C-F | CSc1cccnc1[C](F)F + [F] (fluorine atom) | 118.5 |

CSc1cccnc1C(N)=O

| bond | radicals formed | bond dissociation enthalpy (kcal/mol) |
| --- | --- | --- |
| C-S | [CH3] (methyl radical) + NC(=O)c1ncccc1[S] | 65.0 |
| C-S | C[S] + NC(=O)c1[c]cccn1 | 83.5 |
| C-C | CSc1[c]nccc1 + N[C]=O | 93.6 |
| C-H | [CH2]Sc1cccnc1C(N)=O + [H] (hydrogen atom) | 96.3 |
| C-N | CSc1cccnc1[C]=O + [NH2] (amino radical) | 100.9 |
| C-H | CSc1cc[c]nc1C(N)=O + [H] (hydrogen atom) | 108.0 |
| C-H | CSc1[c]ccnc1C(N)=O + [H] (hydrogen atom) | 113.0 |
| C-H | CSc1c[c]cnc1C(N)=O + [H] (hydrogen atom) | 113.3 |
| N-H | CSc1cccnc1C([NH])=O + [H] (hydrogen atom) | 114.5 |